Effects of one substituent, calculated (gas phase, 298.15 K, machine-learned potential, ±0.5 kcal/mol):

Bond dissociation enthalpy:

substituent: molecule; product; bond dissociation enthalpy (kcal/mol)
trimethylsilyl: CC(=O)NCC(O)[Si](C)(C)C; CC(=O)NC[CH][Si](C)(C)C + [OH]; 90.8
cyanomethyl: CC(=O)NCC(O)CC#N; CC(=O)NC[CH]CC#N + [OH]; 99.7
H: CC(=O)NCCO; [CH2]CNC(C)=O + [OH]; 96.8
hydroxymethyl: CC(=O)NCC(O)CO; CC(=O)NC[CH]CO + [OH]; 98.9
propargyl: C#CCC(O)CNC(C)=O; C#CC[CH]CNC(C)=O + [OH]; 99.9
hydroxy: CC(=O)NCC(O)O; CC(=O)NC[CH]O + [OH]; 98.2
chloromethyl: CC(=O)NCC(O)CCl; CC(=O)NC[CH]CCl + [OH]; 98.3
amino: CC(=O)NCC(N)O; CC(=O)NC[CH]N + [OH]; 95.0

phenyl: COCC(O)(O)Cc1ccccc1; COC[C](O)Cc1ccccc1 + [OH]; 99.5
hydroxymethyl: COCC(O)(O)CCO; COC[C](O)CCO + [OH]; 99.6
2-furyl: COCC(O)(O)Cc1ccco1; COC[C](O)Cc1ccco1 + [OH]; 99.8
carbamoyl: COCC(O)(O)CC(N)=O; COC[C](O)CC(N)=O + [OH]; 99.3
H: COCC(C)(O)O; COC[C](C)O + [OH]; 99.1
cyanomethyl: COCC(O)(O)CCC#N; COC[C](O)CCC#N + [OH]; 99.4

Deprotonation enthalpy:

substituent: molecule; product; deprotonation enthalpy (kcal/mol)
nitro: O=[N+]([O-])CSCCl; O=[N+]([O-])[CH-]SCCl; 339.9
acetyl: CC(=O)CSCCl; CC(=O)[CH-]SCCl; 348.7
methoxycarbonyl: COC(=O)CSCCl; COC(=O)[CH-]SCCl; 352.0
carbamoyl: NC(=O)CSCCl; NC(=O)[CH-]SCCl; 354.1
cyano: N#CCSCCl; N#C[CH-]SCCl; 349.8
carboxy: O=C(O)CSCCl; O=C(O)[CH-]SCCl; 349.1
methylsulfonyl: CS(=O)(=O)CSCCl; CS(=O)(=O)[CH-]SCCl; 348.1
formyl: O=CCSCCl; O=C[CH-]SCCl; 345.8